Enthalpies of isomers of C8H14N2O2 (calculated, isolated molecules, 298.15 K, machine-learned potential, ±0.9 kJ/mol)

isomer              ΔH relative to the lowest isomer listed (kJ/mol)
COCC/N=C(\CCC#N)OC  0.0
COCC/N=C(/CCC#N)OC  19.2